Reaction thermochemistry, calculated (isolated molecules, 298.15 K, from a machine-learned potential, ±3 kJ/mol)

reaction: reaction enthalpy (kJ/mol) | ΔG (kJ/mol) | log10 K
BrC1CCCCC1C1CC1 + ammonia (N) -> NC1CCCCC1C1CC1 + hydrogen bromide (Br): 22 | 25 | -4.3